Enthalpies of homolysis of Nc1cnc(Cl)cn1, computed (gas phase, 298.15 K, machine-learned potential, ±0.02 eV):

bond	radicals formed	enthalpy of homolysis (eV)
C-Cl	Nc1cn[c]cn1 + [Cl] (chlorine atom)	4.056
N-H	[NH]c1cnc(Cl)cn1 + [H] (hydrogen atom)	4.093
C-N	[NH2] (amino radical) + Clc1cn[c]cn1	4.601
C-H	Nc1[c]nc(Cl)cn1 + [H] (hydrogen atom)	4.632
C-H	Nc1cnc(Cl)[c]n1 + [H] (hydrogen atom)	4.722